# Calculated reaction enthalpies from bond strengths (gas phase, 298.15 K, bond dissociation enthalpies in kcal/mol, ±0.4 kcal/mol)

C=C(O)CS + ClCl → C=C(O)C(S)Cl + Cl: ΔH -25.4 kcal/mol
  broken: C-H in C=C(O)CS 84.8, Cl-Cl in ClCl 57.8
  formed: C-Cl in C=C(O)C(S)Cl 65.0, H-Cl in Cl 103.0